# Reaction enthalpies from bond strengths, computed (isolated molecules, 298.15 K, bond dissociation enthalpies in kJ/mol, from a machine-learned potential, ±2 kJ/mol)

CC(=S)Cc1ccccc1 + S -> S=C(S)Cc1ccccc1 + C; broken C-C in CC(=S)Cc1ccccc1 361.0, S-H in S 380.5; formed C-S in S=C(S)Cc1ccccc1 314.7, C-H in C 438.0; ΔH 741.5 - 752.7 = -11.2 kJ/mol

CC(=S)OC(F)(F)F + Cl -> CCl + FC(F)(F)OC=S; broken C-C in CC(=S)OC(F)(F)F 376.7, Cl-H in Cl 431.1; formed C-Cl in CCl 349.7, C-H in FC(F)(F)OC=S 398.5; ΔH 807.8 - 748.2 = 59.6 kJ/mol

CC(=S)S + CCl -> CS + CC(=S)Cl; broken S-C in CC(=S)S 309.9, C-Cl in CCl 349.7; formed S-C in CS 311.1, C-Cl in CC(=S)Cl 332.3; ΔH 659.6 - 643.4 = 16.2 kJ/mol